# Enthalpies of isomers, computed (gas phase, 298.15 K)

## C13H21ClO (±1 kJ/mol)

| isomer | enthalpy above the lowest of these (kJ/mol) |
| --- | --- |
| CC(=O)[C@@]12CCC[C@H]1[C@@H](Cl)CC[C@@H](C)C2 | 33 |
| CC(=O)[C@@]12CCC[C@@H]1[C@@H](Cl)CC[C@@H](C)C2 | 9 |
| CC(=O)[C@@]12CCC[C@@H]1[C@@H](Cl)CC[C@H](C)C2 | 1 |
| CC(=O)[C@@]12CCC[C@@H]1[C@H](Cl)CC[C@H](C)C2 | 0 |

## C14H18S (±3 kJ/mol)

| isomer | enthalpy above the lowest of these (kJ/mol) |
| --- | --- |
| C=C[C@@H](C[C@H](C=C)c1ccccc1)SC | 34 |
| C=C[C@@H](S/C=C\CC)c1ccc(C)cc1 | 25 |
| CC(C)(C)[C@H]1C=C[C@@H](c2cccs2)C=C1 | 0 |

## C8H10ClN (±0.8 kJ/mol)

| isomer | enthalpy above the lowest of these (kJ/mol) |
| --- | --- |
| C=C[C@@H](C#N)C[C@@H](Cl)C=C | 1 |
| C=C[C@@H](Cl)C[C@H](C#N)C=C | 0 |

## C13H18S (±1 kJ/mol)

| isomer | enthalpy above the lowest of these (kJ/mol) |
| --- | --- |
| CC(C)(C)C/C=C\c1cccc(S)c1 | 9 |
| CC(C)(C)C/C=C/c1cccc(S)c1 | 0 |